Geometry (computed, isolated molecules, Å, at the energy minimum):

CC(C)(C)C/C=C/c1cccc(F)c1, C13H17F

31
C13H17F
F 0.225 -2.317 -4.513
H 1.661 -0.676 0.811
H -0.649 3.404 1.172
H -0.534 -1.393 -2.259
H -2.497 1.139 3.494
H 0.012 2.134 0.138
C -0.278 2.379 1.159
C -0.792 -0.019 1.717
C 2.732 -1.668 -1.357
H 0.062 -0.042 2.398
H 2.758 -2.794 -4.569
C 1.373 -1.377 -1.215
H -0.874 1.783 3.762
C 0.890 -0.847 0.066
H -1.165 -0.742 -0.335
H -1.565 -0.663 2.148
C 0.525 -1.602 -2.306
C 2.397 -2.403 -3.630
H -2.143 2.827 3.118
H -2.336 1.257 -0.258
C -0.378 -0.569 0.391
C -1.738 1.815 3.097
C 1.053 -2.106 -3.475
C 3.237 -2.175 -2.548
H 4.292 -2.395 -2.636
H 3.397 -1.495 -0.521
C -2.580 1.493 0.778
H 0.617 2.336 1.783
H -3.350 0.798 1.117
H -3.002 2.499 0.797
C -1.347 1.420 1.676

Rotational constants (GHz): 1.566, 0.266, 0.243

CN(CC(=O)O)[C@@]1(C(=O)Oc2ncc[nH]2)CCC[C@@H]2CCCC[C@@H]21, C17H25N3O4

49
C17H25N3O4
H 0.724 1.446 1.953
N 2.749 -1.722 -2.857
C -1.125 3.315 -2.264
C -0.118 2.259 -1.818
O -2.297 3.242 -1.622
C -1.922 -0.471 1.223
H 0.415 1.905 -2.706
N 3.932 -0.284 -1.644
C 4.827 -0.918 -2.482
H 1.411 -1.472 1.154
C 0.430 -1.324 1.611
C -1.518 -2.528 2.663
C -1.374 1.909 1.810
C 1.480 0.481 -0.363
H 0.607 2.778 -1.191
O 1.545 -0.470 -1.327
H 4.091 0.432 -0.957
H 0.367 2.698 0.805
C 0.007 1.744 1.188
C -2.462 -1.822 1.695
H -1.857 0.739 -2.783
C -0.129 -2.675 2.052
H -2.069 2.324 1.077
H -2.612 -2.465 0.821
C -1.289 0.193 -2.031
C -1.917 0.583 2.327
O -0.877 4.149 -3.087
H -1.312 2.636 2.620
H -1.447 -1.963 3.595
H -3.443 -1.680 2.154
H -0.601 -1.343 -0.230
N -0.766 1.178 -1.078
H -0.503 -0.374 -2.536
H -0.185 -3.336 1.182
H 0.584 -0.693 2.488
H -2.589 -0.099 0.438
C 2.722 -0.815 -1.928
C -0.522 -0.653 0.613
H -2.934 0.712 2.704
H -1.312 0.250 3.173
H 0.553 -3.144 2.762
H -2.208 2.459 -1.043
O 2.435 1.088 0.048
H -1.973 -0.495 -1.543
H 5.875 -0.686 -2.471
C 4.082 -1.794 -3.215
C 0.029 0.686 0.076
H 4.415 -2.473 -3.978
H -1.920 -3.508 2.923

Rotational constants (GHz): 0.274, 0.214, 0.142

CN(CC(=O)O)[C@@]1(C(=O)Oc2ncc[nH]2)CCC[C@@H]2CCCC[C@H]21, C17H25N3O4

49
C17H25N3O4
H 3.832 2.431 1.745
C 0.667 0.360 0.614
N -3.756 1.956 -0.937
C -0.552 -2.187 -2.047
C 2.838 0.525 1.894
H -3.431 1.631 -1.831
N 0.337 -1.303 -1.292
H -5.414 3.244 -1.397
H 0.093 0.627 1.509
C -3.201 1.616 0.247
C -4.794 2.813 -0.635
H 2.035 -0.144 -1.762
H 0.576 0.311 -2.679
H 1.444 -2.879 -1.279
N -3.777 2.163 1.275
C 3.164 1.810 1.147
H 3.749 -0.023 2.146
C 0.164 -3.469 -2.464
H 1.473 1.581 -1.019
O -1.790 0.414 -1.794
H 3.693 1.577 0.218
C -0.292 -0.598 -0.162
H 1.361 2.805 1.757
H -1.263 -1.092 1.684
C -4.789 2.924 0.724
O 1.338 -3.665 -1.851
H 2.325 -2.134 2.335
H 0.044 2.236 -0.255
C 0.979 1.705 -0.059
H -1.533 -2.298 0.455
H 2.095 3.504 0.322
H 2.358 0.788 2.843
H 0.816 -3.079 0.655
H 1.054 -1.095 2.951
H 1.445 -1.184 -3.040
H -5.448 3.502 1.346
O -0.296 -4.241 -3.258
H -0.951 -1.717 -2.947
C 1.134 -0.518 -2.237
C 0.388 -2.449 1.434
C -0.776 -1.637 0.877
C 1.898 -0.402 1.122
C 1.455 -1.545 2.037
C 1.879 2.561 0.825
C -1.479 0.236 -0.644
H 0.007 -3.127 2.198
H 2.444 -0.814 0.266
H -1.406 -2.495 -1.450
O -2.137 0.774 0.410

Rotational constants (GHz): 0.293, 0.191, 0.140

CN(CC(=O)O)[C@@]1(C(=O)Oc2ncc[nH]2)CCC[C@H]2CCCC[C@@H]21, C17H25N3O4

49
C17H25N3O4
H -2.971 -0.279 -3.848
O 3.077 -1.729 0.308
H 0.724 -1.173 -1.850
C 0.246 2.351 0.383
C -0.471 0.478 -1.087
C -1.034 -0.891 -3.090
H 2.509 -1.274 -0.352
N 0.998 -2.529 3.008
C -2.153 2.201 -0.450
C 0.142 0.043 1.330
C -1.936 0.709 -0.675
C -1.217 2.725 0.635
H -3.189 2.390 -0.165
H 3.693 1.126 0.660
C -0.924 -3.460 3.468
H 3.400 0.857 -1.645
O 0.338 -1.289 1.104
C 0.040 -2.127 2.148
H -1.351 -1.905 -3.333
H -1.979 2.731 -1.394
C -2.249 0.050 -3.101
H -1.944 1.057 -3.395
H 1.969 -2.249 2.998
H 0.852 2.649 1.240
H -0.333 -0.587 -3.870
C 0.378 -3.401 3.876
H -3.166 -0.910 -1.421
C -2.892 0.104 -1.720
H -1.292 3.811 0.706
C -0.324 -0.899 -1.725
H 1.784 1.134 -2.274
H 0.909 -3.883 4.674
H -3.816 0.684 -1.743
N 1.883 0.548 -0.261
H -1.527 2.320 1.597
O 3.636 -1.121 2.373
H 2.346 1.048 1.774
C 3.209 -0.836 1.281
H 2.544 2.347 -1.226
C 2.780 0.576 0.893
H -0.766 -1.650 -1.072
C 0.469 0.860 0.076
H -2.114 0.194 0.276
C 2.423 1.274 -1.406
H -0.254 1.217 -1.868
H 0.606 2.911 -0.483
N -1.128 -2.648 2.368
O -0.199 0.481 2.389
H -1.727 -4.034 3.892

Rotational constants (GHz): 0.343, 0.210, 0.178

CN(CC(=O)O)[C@@]1(C(=O)Oc2ncc[nH]2)CCC[C@H]2CCCC[C@H]21, C17H25N3O4

49
C17H25N3O4
C -1.058 1.001 0.204
C 3.057 0.111 -1.108
H -1.740 -0.432 3.298
C 1.767 -1.638 0.859
H -4.277 3.338 -2.845
C -0.202 -0.000 1.006
N -1.067 -1.118 1.432
O -3.366 -0.897 -0.419
H 2.224 -1.274 1.781
C -3.371 1.438 -3.587
H 3.074 2.210 0.708
H 3.404 -2.975 0.422
H 4.368 -0.709 0.400
H -1.956 -2.911 0.946
H 3.093 0.713 1.615
H 2.620 -0.225 -2.053
H -2.840 -0.021 1.964
C -2.402 -1.586 -0.650
H 1.667 2.318 2.798
C 0.987 -0.515 0.167
H 1.094 -2.441 1.156
C 0.319 0.747 2.240
H 3.743 0.927 -1.349
H -0.575 -2.509 -0.059
C -2.150 -0.774 2.352
C 1.295 1.864 1.879
N -2.393 0.622 -3.051
H -3.846 1.196 -4.520
H -2.682 2.875 -0.852
C 2.859 -2.166 -0.067
H 0.797 0.010 2.888
C 1.934 0.638 -0.214
H 0.596 -0.919 -0.770
O -1.676 1.916 0.680
C 2.452 1.369 1.022
C 3.816 -1.054 -0.479
H 4.558 -1.433 -1.183
H -2.445 -1.348 -2.516
N -2.731 2.360 -1.714
H 0.757 2.649 1.343
O -1.098 0.693 -1.127
O -2.017 -1.952 -1.875
H 2.394 -2.591 -0.962
H -2.722 -1.679 2.545
H 1.362 1.365 -0.802
C -2.056 1.216 -1.939
H -0.516 1.177 2.788
C -3.600 2.508 -2.776
C -1.453 -2.094 0.426

Rotational constants (GHz): 0.382, 0.196, 0.189

FCSc1nsc(/C=C\COc2ccc3nnncc3c2)c1S, C14H11FN4OS3

34
C14H11FN4OS3
H -0.462 2.487 -2.596
H -2.111 2.607 -0.582
C -0.267 2.194 -1.572
C -1.850 -0.393 -1.746
C 0.992 2.239 -1.122
C -0.415 -2.283 -1.438
S 1.349 2.014 4.194
C -0.720 -0.930 -1.174
H -0.060 -0.359 -0.539
O -2.282 0.880 -1.581
H 3.114 0.436 4.469
N 0.112 -4.919 -2.019
N 0.962 -4.223 -1.205
C -1.234 -3.062 -2.260
H -3.017 -3.106 -3.468
C 1.671 1.634 2.509
N -0.939 -4.369 -2.523
F 1.410 -0.502 4.956
S 2.612 0.663 0.500
C -2.393 -2.491 -2.837
C -2.687 -1.183 -2.581
H -3.562 -0.709 -3.002
H 1.777 2.546 -1.801
C -1.470 1.755 -0.799
C 1.408 1.855 0.232
H 1.415 -2.469 -0.276
H -1.203 1.285 0.149
C 0.707 -2.968 -0.929
C 2.178 0.637 4.981
H 2.338 0.930 6.016
S -0.150 3.640 1.681
H -0.747 3.124 2.765
C 0.978 2.313 1.455
N 2.547 0.729 2.144

Rotational constants (GHz): 0.305, 0.125, 0.102